# Isomers, calculated (gas phase, 298.15 K, ±0.3 kcal/mol)

## C7H12O3

isomer	relative enthalpy (kcal/mol)
O=C(/C=C/CCO)CCO	0.0
O=C(/C=C\CCO)CCO	0.2

## C11H10F3NO2

isomer	relative enthalpy (kcal/mol)
Cc1ccc([C@@H]2C(=O)N[C@H]2OC(F)(F)F)cc1	0.0
Cc1ccc([C@@H]2C(=O)N[C@@H]2OC(F)(F)F)cc1	1.1

## C16H17N3O

isomer	relative enthalpy (kcal/mol)
O=C(N[C@H]1[C@@H]2CCCC[C@@H]21)c1ccc2nccnc2c1	0.0
O=C(N[C@@H]1[C@@H]2CCCC[C@@H]21)c1ccc2nccnc2c1	0.5

## C14H12N4O

isomer	relative enthalpy (kcal/mol)
NCc1ccc2c(/C=C/c3nnon3)cccc2c1	0.0
NCc1ccc2c(/C=C\c3nnon3)cccc2c1	3.7